**Bonds broken and formed (calculated, isolated molecules, 298.15 K, bond dissociation enthalpies in kcal/mol, ±0.6 kcal/mol)**

N#Cc1cccc(NCC(N)=O)c1 + hydrogen bromide, Br → N#Cc1cccc(NCBr)c1 + formamide, NC=O; broken C-C in N#Cc1cccc(NCC(N)=O)c1 79.8, Br-H in hydrogen bromide, Br 87.2; formed C-Br in N#Cc1cccc(NCBr)c1 64.8, C-H in formamide, NC=O 93.8; ΔH 167.0 - 158.6 = 8.4 kcal/mol

O=C(C=C[SiH3])OCc1ccc(F)cc1 + hydrogen bromide, Br → [SiH3]C=CBr + O=COCc1ccc(F)cc1; broken C-C in O=C(C=C[SiH3])OCc1ccc(F)cc1 102.8, Br-H in hydrogen bromide, Br 87.2; formed C-Br in [SiH3]C=CBr 78.5, C-H in O=COCc1ccc(F)cc1 98.9; ΔH 190.0 - 177.4 = 12.6 kcal/mol

NCC(=O)C=CC(O)Cc1ccccc1 + hydrogen fluoride, F → OC(F)Cc1ccccc1 + C=CC(=O)CN; broken C-C in NCC(=O)C=CC(O)Cc1ccccc1 98.0, F-H in hydrogen fluoride, F 136.3; formed C-F in OC(F)Cc1ccccc1 118.7, C-H in C=CC(=O)CN 110.2; ΔH 234.3 - 228.9 = 5.4 kcal/mol

O=[N+]([O-])C1CN([N+](=O)[O-])CCO1 + hydrogen, [H][H] → O=[NH+][O-] + O=[N+]([O-])N1CCOCC1; broken N-C in O=[N+]([O-])C1CN([N+](=O)[O-])CCO1 54.6, H-H in hydrogen, [H][H] 104.1; formed N-H in O=[NH+][O-] 70.4, C-H in O=[N+]([O-])N1CCOCC1 97.5; ΔH 158.7 - 167.9 = -9.2 kcal/mol

Nc1cnc(O)nc1 + methane, C → methylamine, CN + Oc1ncccn1; broken N-C in Nc1cnc(O)nc1 104.5, C-H in methane, C 104.7; formed N-C in methylamine, CN 84.2, C-H in Oc1ncccn1 116.0; ΔH 209.2 - 200.2 = 9.0 kcal/mol